## Reaction thermochemistry (computed, gas phase, 298.15 K, ±0.6 kcal/mol)

reaction: type | ΔH (kcal/mol) | ΔG (kcal/mol)
C=CC(COC)S(C)=O + ClCl (chlorine) = C=CC(C(Cl)OC)S(C)=O + Cl (hydrogen chloride): chlorination of a saturated carbon | -33.8 | -33.1